# Tautomeric equilibria, computed (gas phase, 298.15 K, machine-learned potential, ±0.03 eV)

tautomer A: tautomer B; ΔH (A to B) (eV); ΔG (A to B) (eV); B at equilibrium (%)
- CN(CC#N)C(O)=CC1CC1: CN(CC#N)C(=O)CC1CC1; -0.836; -0.868; >99
- C=C(O)OCC(C)(C)OC(C)=O: CC(=O)OCC(C)(C)OC(C)=O; -1.136; -1.125; >99
- C=C(O)OCC(C)(C)OC(=C)O: CC(=O)OCC(C)(C)OC(C)=O; -2.353; -2.425; >99
- C=C(O)OC(C)(C)COC(C)=O: CC(=O)OCC(C)(C)OC(C)=O; -1.032; -1.079; >99
- O=C(O)COC(O)=NCCc1ccccc1: O=C(O)COC(=O)NCCc1ccccc1; -0.938; -0.934; >99
- OC(O)=COC(O)=NCCc1ccccc1: O=C(O)COC(=O)NCCc1ccccc1; -1.855; -1.846; >99
- O=C(NCCc1ccccc1)OC=C(O)O: O=C(O)COC(=O)NCCc1ccccc1; -1.061; -1.052; >99
- CC(=O)Nc1ccc2[nH]c(C#N)nc2c1: CC(=O)Nc1ccc2nc(C#N)[nH]c2c1; -0.073; -0.074; 95
- C=C(O)Nc1ccc2nc(C#N)[nH]c2c1: CC(=O)Nc1ccc2nc(C#N)[nH]c2c1; -1.081; -1.105; >99
- C=C(O)Nc1ccc2[nH]c(C#N)nc2c1: CC(=O)Nc1ccc2nc(C#N)[nH]c2c1; -1.111; -1.143; >99
- CC(O)=Nc1ccc2[nH]c(C#N)nc2c1: CC(=O)Nc1ccc2nc(C#N)[nH]c2c1; -0.514; -0.538; >99